Proton affinities (computed, isolated molecules, 298.15 K, ±0.4 kcal/mol)

COCC1OC1SC:

{"ion_formed": "C[OH+]CC1OC1SC", "atom": "O", "proton_affinity_kcal_per_mol": 203.5}
{"ion_formed": "COCC1OC1[SH+]C", "atom": "S", "proton_affinity_kcal_per_mol": 196.7}

Cc1nnco1:

{"ion_formed": "Cc1[nH+]nco1", "atom": "N", "proton_affinity_kcal_per_mol": 208.8}
{"ion_formed": "Cc1n[nH+]co1", "atom": "N", "proton_affinity_kcal_per_mol": 207.2}

CC(=N)OCC1CO1:

{"ion_formed": "CC(=[NH2+])OCC1CO1", "atom": "N", "proton_affinity_kcal_per_mol": 230.9}
{"ion_formed": "CC(=N)[OH+]CC1CO1", "atom": "O", "proton_affinity_kcal_per_mol": 189.7}

COCNC(=O)O:

{"ion_formed": "COCNC(O)=[OH+]", "atom": "O", "proton_affinity_kcal_per_mol": 205.2}

O=C(CF)CCO:

{"ion_formed": "OCCC(=[OH+])CF", "atom": "O", "proton_affinity_kcal_per_mol": 198.8}

C=C(C)C1CC(=O)N1:

{"ion_formed": "C=C(C)C1CC(=[OH+])N1", "atom": "O", "proton_affinity_kcal_per_mol": 208.0}